Calculated heats of reaction (gas phase, 298.15 K, ±2 to 5 kJ/mol)

reaction	type	heat of reaction (kJ/mol)	Gibbs energy of reaction (kJ/mol)
C[Si](C)(C)OB(O)C(O)C(c1cc(OC(F)(F)F)nnn1)C(F)F = C[Si](C)(C)OB(O)C(=O)C(c1cc(OC(F)(F)F)nnn1)C(F)F + [H][H]	loss of hydrogen from the alcohol	89.6	49.8
C[Si](C)(C)OB(O)C(O)C(c1cc(OC(F)(F)F)nnn1)C(F)F = C[Si](C)(C)OB(O)C=C(c1cc(OC(F)(F)F)nnn1)C(F)F + O	loss of water	45.9	-3.6
C[Si](C)(C)OB(O)C(O)C(c1cc(OC(F)(F)F)nnn1)C(F)F + ClCl = C[Si](C)(C)OB(O)C(O)(Cl)C(c1cc(OC(F)(F)F)nnn1)C(F)F + Cl	chlorination of a saturated carbon	-116.8	-114.0
C[Si](C)(C)OB(O)C(O)C(c1cc(OC(F)(F)F)nnn1)C(F)F + C = CC(O)B(O)O[Si](C)(C)C + FC(F)Cc1cc(OC(F)(F)F)nnn1	exchange of groups with methane	33.3	13.9
C#COC(=O)c1cc(C#N)c(C(=O)OC)nn1 + O = C#COC(=O)c1cc(C(N)=O)c(C(=O)OC)nn1	addition of water to the C≡N bond	-95.5	-46.7
C#COC(=O)c1cc(C#N)c(C(=O)OC)nn1 + C = C#COC(=O)c1cc(C#N)c(C)nn1 + COC=O	exchange of groups with methane	-7.6	-19.0
C#COC(=O)c1cc(C#N)c(C(=O)OC)nn1 + [H][H] = C=COC(=O)c1cc(C#N)c(C(=O)OC)nn1	hydrogenation of the C#C bond to C=C	-239.1	-202.6
C#COC(=O)c1cc(C#N)c(C(=O)OC)nn1 + ClCl = C#COC(=O)c1nnc(C(=O)OC)c(C#N)c1Cl + Cl	chlorination of the aromatic ring	-93.2	-91.1
C1CC2NCOC2CN1 + ClCl = ClC1NC2CCNCC2O1 + Cl	chlorination of a saturated carbon	-148.7	-147.7
C1CC2NCOC2CN1 + ClCl = ClC12CNCCC1NCO2 + Cl	chlorination of a saturated carbon	-150.7	-147.3
CC(C)c1cc(N)on1 + ClCl = CC(CCl)c1cc(N)on1 + Cl	chlorination of a saturated carbon	-117.8	-114.7
CC(C)c1cc(N)on1 + ClCl = CC(C)c1noc(N)c1Cl + Cl	chlorination of the aromatic ring	-109.7	-106.8
CC(C)c1cc(N)on1 + O[N+](=O)[O-] = CC(C)c1noc(N)c1[N+](=O)[O-] + O	nitration of the aromatic ring with nitric acid	-137.8	-131.6
CC(C)c1cc(N)on1 + C = CC + CCc1cc(N)on1	exchange of groups with methane	17.5	12.7
CCCOC(F)(F)F + ClCl = FC(F)(F)OCCCCl + Cl	chlorination of a saturated carbon	-119.0	-115.3
CCCOC(F)(F)F + ClCl = CCC(Cl)OC(F)(F)F + Cl	chlorination of a saturated carbon	-122.3	-119.1
CCCOC(F)(F)F + C = CC + CCOC(F)(F)F	exchange of groups with methane	11.1	6.7
NN1CCC(Br)C1 + Cl = NN1CCC(Cl)C1 + Br	exchange of bromine for chlorine	7.6	7.2
NN1CCC(Br)C1 + ClCl = NN1CC(Cl)C(Br)C1 + Cl	chlorination of a saturated carbon	-118.5	-115.7
NN1CCC(Br)C1 + N = NC1CCN(N)C1 + Br	exchange of bromine for amino	16.2	19.1
NN1CCC(Br)C1 = NN1C=CCC1 + Br	loss of hydrogen bromide	52.3	8.9